Distorted molecules: calculated positions (Å) and forces (eV/Å, ±0.009); atoms in the order of the SMILES, hydrogens last

O=C(O)CC(=O)CC(=O)C(=O)O

Energy above the relaxed shape: 0.448 eV

18
positions, forces
O 1.322 2.419 0.491 -0.014 -0.010 -0.005
C 1.509 1.566 1.320 0.025 0.091 -0.037
O 2.025 1.821 2.533 -0.014 -0.039 -0.002
C 1.205 0.103 1.155 0.145 -0.331 -0.350
C 0.787 -0.259 -0.250 2.550 -3.934 -2.836
O 1.407 -1.214 -0.934 -3.051 4.640 3.316
C -0.401 0.465 -0.867 0.360 -0.334 -0.048
C -1.288 -0.550 -1.526 -0.018 -0.087 -0.102
O -1.622 -0.555 -2.686 0.004 0.031 0.042
C -1.812 -1.661 -0.603 0.007 0.008 -0.022
O -1.562 -1.681 0.571 0.001 0.006 0.040
O -2.564 -2.556 -1.226 0.001 0.010 0.014
H 2.194 2.771 2.569 -0.008 -0.013 -0.010
H 2.073 -0.489 1.438 -0.013 0.011 0.012
H 0.388 -0.158 1.831 -0.030 -0.021 -0.008
H -0.968 1.007 -0.111 0.058 -0.027 0.035
H -0.040 1.172 -1.610 -0.003 0.001 -0.021
H -2.599 -2.287 -2.159 0.001 -0.001 -0.016

C=C(/C=C\OC(F)(F)F)[S@](C)=O

Energy above the relaxed shape: 0.375 eV

19
positions, forces
C 2.001 -0.372 1.900 1.260 2.716 -5.664
C 1.019 -0.149 1.019 0.096 0.062 -0.125
C -0.371 -0.475 1.309 0.004 -0.002 0.035
C -1.475 -0.179 0.624 -0.017 -0.012 -0.010
O -1.412 0.467 -0.600 -0.002 0.011 -0.008
C -2.504 1.188 -0.940 -0.001 -0.006 0.036
F -3.601 0.432 -1.002 0.002 -0.005 -0.003
F -2.285 1.714 -2.125 0.007 0.003 -0.011
F -2.749 2.163 -0.069 0.000 -0.006 -0.009
S 1.527 0.666 -0.514 0.007 0.013 -0.001
C 1.287 -0.779 -1.565 -0.006 0.019 -0.018
O 2.993 0.847 -0.414 -0.027 -0.011 0.000
H 1.815 -0.775 2.742 -1.293 -2.802 5.850
H 3.015 -0.084 1.658 -0.034 0.029 -0.086
H -0.539 -1.021 2.229 -0.005 0.001 -0.006
H -2.464 -0.461 0.951 0.003 0.007 0.003
H 0.251 -1.102 -1.535 -0.004 -0.005 0.001
H 1.960 -1.552 -1.205 0.010 -0.013 0.006
H 1.559 -0.474 -2.573 -0.002 -0.001 0.010

O=[N+]([O-])c1ccc(C(=S)CB(O)O)cc1

Energy above the relaxed shape: 1.813 eV

23
positions, forces
O 1.238 1.371 -4.564 0.694 0.222 0.989
N 1.835 1.276 -3.461 -2.998 -0.242 -3.079
O 3.006 1.368 -3.341 2.535 0.355 0.893
C 0.973 0.927 -2.364 -1.399 -1.055 -1.327
C -0.365 0.636 -2.650 1.081 -0.494 6.656
C -1.187 0.246 -1.503 3.298 1.290 -3.468
C -0.675 0.076 -0.299 4.015 -1.041 4.776
C -1.472 -0.436 0.917 0.373 1.512 -1.116
S -2.854 -1.282 0.629 0.612 0.144 0.555
C -0.942 0.000 2.291 -3.217 -2.215 0.756
B -0.227 -1.242 3.055 -1.389 -1.184 -2.953
O 0.881 -1.070 3.723 2.709 3.456 1.950
O -0.580 -2.559 2.759 2.628 1.560 2.355
C 0.798 0.242 -0.085 -2.851 -0.071 -0.819
C 1.550 0.622 -1.176 1.377 -0.207 3.067
H -0.810 0.862 -3.491 -1.816 0.877 -4.265
H -2.179 0.139 -1.542 -3.697 -0.480 -0.938
H -1.917 0.089 2.913 1.421 0.226 -0.806
H -0.420 0.926 2.318 0.448 0.644 -0.233
H 1.142 -0.068 3.808 -0.811 -3.214 -0.185
H -1.354 -2.609 2.282 -2.592 -0.231 -1.620
H 1.261 0.083 0.886 -0.177 -0.115 -0.333
H 2.615 0.690 -0.940 -0.241 0.266 -0.853